## Geometry (computed, gas phase, Å, at the energy minimum)

24
C7H13NO2S
H -2.7682 0.5729 -1.1963
H -0.7999 -1.6779 1.0834
S 0.6266 -0.3363 2.3097
H 0.7692 -1.6086 -2.2762
C -1.0327 -0.4471 -1.9918
O 3.2946 2.3422 1.5912
H -2.0298 0.4253 1.2033
H -0.5259 0.4831 -2.2577
H 1.3366 -1.6602 0.0103
H 1.4080 1.7402 3.0436
C -0.0018 -1.4569 -1.5226
C -0.2853 -0.7487 0.8008
C -2.0468 -0.1827 -0.8861
H -0.8397 1.2267 0.1769
C -1.3302 0.2735 0.3822
H -1.5254 -0.8220 -2.8888
H 1.7470 0.3925 -0.1583
H -0.4954 -2.4213 -1.3442
N 0.6551 -0.9755 -0.2988
O 2.4796 1.0415 -0.0018
C 1.1838 1.3655 2.0488
H 0.3645 1.9638 1.6518
H -2.6092 -1.0979 -0.6801
C 2.4254 1.6078 1.2008
SMILES: O=C(O)CS[C@H]1CCCCN1